# Vibrations, calculated (isolated molecules, harmonic)

## N[C@@H](Cc1ccccc1)CC1CCC1, C13H19N

Vibrational wavenumbers, cm⁻¹: 33, 49, 54, 97, 123, 130, 175, 254, 271, 280, 344, 372, 414, 433, 450, 470, 496, 629, 629, 641, 715, 756, 774, 792, 811, 841, 863, 888, 902, 912, 937, 937, 941, 966, 989, 991, 1006, 1019, 1036, 1051, 1072, 1094, 1119, 1138, 1149, 1172, 1176, 1200, 1205, 1218, 1234, 1249, 1257, 1263, 1270, 1277, 1296, 1327, 1336, 1362, 1367, 1386, 1400, 1421, 1481, 1484, 1487, 1490, 1491, 1518, 1533, 1630, 1653, 1656, 3005, 3026, 3041, 3046, 3052, 3056, 3059, 3066, 3102, 3108, 3112, 3129, 3170, 3176, 3186, 3194, 3206, 3481, 3567
Zero-point energy: 776 kJ/mol
Entropy at 298.15 K (vibrations below 60 cm^-1 counted as 60): 481.5 J/(mol K)
Rotational constants (GHz): 1.300, 0.373, 0.319

## C[S@@](=O)[C@H]1CC[C@@H]1CCO, C7H14O2S

Vibrational wavenumbers, cm⁻¹: 51, 88, 104, 136, 196, 205, 211, 258, 272, 326, 374, 382, 411, 497, 614, 701, 709, 724, 800, 867, 888, 931, 938, 953, 962, 980, 989, 1041, 1078, 1092, 1117, 1124, 1138, 1188, 1226, 1245, 1255, 1264, 1281, 1295, 1309, 1333, 1355, 1405, 1413, 1454, 1459, 1474, 1478, 1484, 1505, 1509, 3015, 3017, 3032, 3042, 3056, 3066, 3067, 3077, 3088, 3120, 3133, 3147, 3160, 3621
Zero-point energy: 543 kJ/mol
Entropy at 298.15 K (vibrations below 60 cm^-1 counted as 60): 433.3 J/(mol K)
Rotational constants (GHz): 1.370, 1.062, 0.681

## C[S@@](=O)[C@H]1CC[C@H]1CCO, C7H14O2S

Vibrational wavenumbers, cm⁻¹: 67, 117, 134, 157, 169, 200, 237, 247, 278, 329, 345, 374, 499, 510, 629, 690, 701, 718, 766, 857, 895, 928, 944, 957, 961, 972, 1001, 1031, 1076, 1083, 1092, 1130, 1163, 1191, 1206, 1230, 1260, 1266, 1282, 1286, 1311, 1336, 1342, 1398, 1411, 1456, 1466, 1474, 1483, 1492, 1503, 1521, 3008, 3029, 3042, 3048, 3061, 3061, 3066, 3082, 3095, 3117, 3132, 3155, 3162, 3637
Zero-point energy: 543 kJ/mol
Entropy at 298.15 K (vibrations below 60 cm^-1 counted as 60): 426.5 J/(mol K)
Rotational constants (GHz): 1.458, 1.067, 0.724

## COC(=O)[C@@]12NC[C@H](O)C[C@]1([Si](C)(C)C)CCS2, C12H23NO3SSi

Vibrational wavenumbers, cm⁻¹: 51, 62, 81, 99, 110, 125, 136, 154, 161, 168, 181, 194, 198, 208, 214, 221, 233, 244, 252, 263, 288, 307, 316, 333, 349, 369, 386, 424, 463, 504, 538, 558, 610, 629, 671, 685, 691, 700, 717, 737, 769, 772, 783, 804, 837, 861, 867, 872, 884, 912, 948, 961, 978, 988, 1057, 1066, 1080, 1084, 1115, 1144, 1171, 1185, 1189, 1205, 1221, 1231, 1239, 1258, 1284, 1288, 1293, 1296, 1304, 1320, 1348, 1359, 1389, 1404, 1428, 1452, 1460, 1464, 1467, 1475, 1479, 1482, 1488, 1491, 1496, 1502, 1506, 1508, 1511, 1788, 2963, 3008, 3024, 3028, 3030, 3044, 3066, 3068, 3076, 3095, 3099, 3102, 3106, 3110, 3116, 3118, 3130, 3134, 3144, 3150, 3182, 3577, 3816
Zero-point energy: 907 kJ/mol
Entropy at 298.15 K (vibrations below 60 cm^-1 counted as 60): 614.9 J/(mol K)
Rotational constants (GHz): 0.422, 0.357, 0.287